**Isomers, calculated (isolated molecules, 298.15 K)**

**C9H17NOS (±0.9 kJ/mol)**

isomer,ΔH relative to the lowest isomer listed (kJ/mol)
CCO[C@H]1CCC[C@H]2NSC[C@@H]21,0
CCO[C@H]1CCC[C@H]2NSC[C@H]21,1
CCO[C@H]1CCC[C@@H]2NSC[C@H]21,2
CCO[C@H]1CCC[C@@H]2NSC[C@@H]21,2

**C12H18 (±0.9 kJ/mol)**

isomer,ΔH relative to the lowest isomer listed (kJ/mol)
CC#C[C@H]1C=CCC[C@H]1C(C)C,0
CC#C[C@H]1C=CCC[C@@H]1C(C)C,0

**C12H15FO3 (±3 kJ/mol)**

isomer,ΔH relative to the lowest isomer listed (kJ/mol)
C[C@](CF)(CCO)c1cccc(C(=O)O)c1,0
C[C@H](COc1ccccc1)OC(=O)CCF,56
COC(=O)c1cccc(F)c1OC(C)(C)C,61
COC[C@H](C)OC(=O)Cc1ccc(F)cc1,66
CC(=O)CCOCOCc1ccc(F)cc1,127

**C15H15NO (±1.1 kJ/mol)**

isomer,ΔH relative to the lowest isomer listed (kJ/mol)
COc1cc(C)c(/C=C/c2ccccc2)cn1,0
COc1cc(C)c(/C=C\c2ccccc2)cn1,10